# Computed reaction energies (isolated molecules, 298.15 K, ±4 kJ/mol)

reaction: type | ΔH (kJ/mol)
COC(=O)CC=Cc1cccc(C(C)(C)C)c1 + ClCl → COC(=O)C(Cl)C=Cc1cccc(C(C)(C)C)c1 + Cl: chlorination of a saturated carbon | -109.4
C1=CC(c2ccccc2)C=CO1 + O[N+](=O)[O-] → O=[N+]([O-])c1cccc(C2C=COC=C2)c1 + O: nitration of the aromatic ring with nitric acid | -129.0
CC(=O)NCC(C=O)C(=O)NCC(F)(F)F + ClCl → O=CC(CNC(=O)CCl)C(=O)NCC(F)(F)F + Cl: chlorination of a saturated carbon | -118.4
C=Cc1cccc(C(N)=O)c1Cl + O[N+](=O)[O-] → C=Cc1cc([N+](=O)[O-])cc(C(N)=O)c1Cl + O: nitration of the aromatic ring with nitric acid | -119.2